**Calculated conformers (gas phase, atoms numbered as in the SMILES, hydrogens last, ±0.4 kJ/mol)**

CP(C)C[P@@](C)C1CC1:

conformer	shape	energy above the lowest (kJ/mol)
1	C1-P2-C4-P5 175°; P2-C4-P5-C6 75°; C4-P5-C7-C8 94°	0.0
2	C1-P2-C4-P5 -93°; P2-C4-P5-C6 -62°; C4-P5-C7-C8 161°	2.9
3	C1-P2-C4-P5 -164°; P2-C4-P5-C6 -172°; C4-P5-C7-C8 100°	3.8
4	C1-P2-C4-P5 -165°; P2-C4-P5-C6 -43°; C4-P5-C7-C8 92°	4.5
5	C1-P2-C4-P5 -87°; P2-C4-P5-C6 82°; C4-P5-C7-C8 94°	6.8

CC(C)[P@@H]Cc1ccc(C(F)(F)F)cc1:

conformer	shape	energy above the lowest (kJ/mol)
1	C1-C2-P4-C5 -164°; C2-P4-C5-C6 51°; P4-C5-C6-C7 81°; C8-C9-C10-F11 -50°	0.0
2	C1-C2-P4-C5 75°; C2-P4-C5-C6 52°; P4-C5-C6-C7 81°; C8-C9-C10-F11 -152°	0.1
3	C1-C2-P4-C5 180°; C2-P4-C5-C6 -71°; P4-C5-C6-C7 -74°; C8-C9-C10-F11 149°	3.9
4	C1-C2-P4-C5 75°; C2-P4-C5-C6 165°; P4-C5-C6-C7 85°; C8-C9-C10-F11 89°	4.3
5	C1-C2-P4-C5 90°; C2-P4-C5-C6 -71°; P4-C5-C6-C7 113°; C8-C9-C10-F11 -159°	4.8

C#C/C=C/C=C=O:

conformer	shape	energy above the lowest (kJ/mol)
1	C3-C4-C5-C6 -180°	0.0
2	C3-C4-C5-C6 0°	6.6

C#C/C=C\C=C=O:

conformer	shape	energy above the lowest (kJ/mol)
1	C3-C4-C5-C6 -180°	0.0
2	C3-C4-C5-C6 0°	4.5

O=C(O)CNCC1CC1:

conformer	shape	energy above the lowest (kJ/mol)
1	O1-C2-O3-H10 -179°; O1-C2-C4-N5 163°; C2-C4-N5-C6 -88°; C4-N5-C6-C7 -178°; N5-C6-C7-C8 152°; hydrogen bond O3-H···N5 1.93 Å	0.0
2	O1-C2-O3-H10 2°; O1-C2-C4-N5 17°; C2-C4-N5-C6 67°; C4-N5-C6-C7 69°; N5-C6-C7-C8 -94°	2.5
3	O1-C2-O3-H10 -179°; O1-C2-C4-N5 164°; C2-C4-N5-C6 -88°; C4-N5-C6-C7 175°; N5-C6-C7-C8 -151°; hydrogen bond O3-H···N5 1.91 Å	2.6
4	O1-C2-O3-H10 -176°; O1-C2-C4-N5 166°; C2-C4-N5-C6 -98°; C4-N5-C6-C7 67°; N5-C6-C7-C8 150°; hydrogen bond O3-H···N5 1.94 Å	2.8
5	O1-C2-O3-H10 179°; O1-C2-C4-N5 -164°; C2-C4-N5-C6 -156°; C4-N5-C6-C7 -175°; N5-C6-C7-C8 152°; hydrogen bond O3-H···N5 1.94 Å	3.5

CSCNC(=O)[C@@H](N)C(C)(C)C:

conformer	shape	energy above the lowest (kJ/mol)
1	C1-S2-C3-N4 -74°; S2-C3-N4-C5 98°; C3-N4-C5-O6 4°; N4-C5-C7-N8 -25°; C5-C7-N8-H20 -65°	0.0
2	C1-S2-C3-N4 67°; S2-C3-N4-C5 -104°; C3-N4-C5-O6 -3°; N4-C5-C7-N8 -25°; C5-C7-N8-H20 174°	0.7
3	C1-S2-C3-N4 67°; S2-C3-N4-C5 85°; C3-N4-C5-O6 11°; N4-C5-C7-N8 -21°; C5-C7-N8-H20 -67°	3.0
4	C1-S2-C3-N4 -66°; S2-C3-N4-C5 107°; C3-N4-C5-O6 3°; N4-C5-C7-N8 17°; C5-C7-N8-H20 83°; hydrogen bond N4-H···N8 2.07 Å	3.4
5	C1-S2-C3-N4 -69°; S2-C3-N4-C5 -94°; C3-N4-C5-O6 -9°; N4-C5-C7-N8 -28°; C5-C7-N8-H20 176°	7.4